Conformers, calculated (gas phase, atoms numbered as in the SMILES, hydrogens last, machine-learned potential, ±0.004 eV)

COC/C=C\OCCl

conformer: shape, energy above the lowest (eV)
- 1: C1-O2-C3-C4 73°; O2-C3-C4-C5 -114°; C4-C5-O6-C7 159°; C5-O6-C7-Cl8 -72°, 0.000
- 2: C1-O2-C3-C4 -71°; O2-C3-C4-C5 112°; C4-C5-O6-C7 168°; C5-O6-C7-Cl8 -73°, 0.016
- 3: C1-O2-C3-C4 -179°; O2-C3-C4-C5 -141°; C4-C5-O6-C7 166°; C5-O6-C7-Cl8 -73°, 0.031
- 4: C1-O2-C3-C4 176°; O2-C3-C4-C5 134°; C4-C5-O6-C7 -169°; C5-O6-C7-Cl8 -74°, 0.031

Cc1ccc(C=C=Cc2ccc(Cl)cc2)cc1

- 1: C4-C5-C6-C7 3°; C7-C8-C9-C10 -177°, 0.000
- 2: C4-C5-C6-C7 177°; C7-C8-C9-C10 -5°, 0.001
- 3: C4-C5-C6-C7 179°; C7-C8-C9-C10 0°, 0.001
- 4: C4-C5-C6-C7 -1°; C7-C8-C9-C10 -1°, 0.001
- 5: C4-C5-C6-C7 1°; C7-C8-C9-C10 -179°, 0.003

C=C(/C=C\OC(C)=O)CC

- 1: C1-C2-C3-C4 174°; C3-C4-O5-C6 176°; C4-O5-C6-C7 -180°; C1-C2-C9-C10 106°, 0.000
- 2: C1-C2-C3-C4 -180°; C3-C4-O5-C6 179°; C4-O5-C6-C7 180°; C1-C2-C9-C10 -1°, 0.015
- 3: C1-C2-C3-C4 -18°; C3-C4-O5-C6 -175°; C4-O5-C6-C7 -180°; C1-C2-C9-C10 114°, 0.060
- 4: C1-C2-C3-C4 11°; C3-C4-O5-C6 180°; C4-O5-C6-C7 -179°; C1-C2-C9-C10 -110°, 0.060
- 5: C1-C2-C3-C4 -9°; C3-C4-O5-C6 -176°; C4-O5-C6-C7 -179°; C1-C2-C9-C10 -1°, 0.068